Effects of one substituent (calculated, isolated molecules, 298.15 K, ±0.5 kcal/mol)

**Bond dissociation enthalpy**

| substituent | molecule | product | bond dissociation enthalpy (kcal/mol) |
| --- | --- | --- | --- |
| vinyl | vinylcyclopropane, C=CC1CC1 | C=CC1[CH]C1 + [H] | 107.3 |
| chloro | chlorocyclopropane, ClC1CC1 | ClC1[CH]C1 + [H] | 108.2 |
| 4-fluorophenyl | (4-fluorophenyl)cyclopropane, Fc1ccc(C2CC2)cc1 | Fc1ccc(C2[CH]C2)cc1 + [H] | 108.2 |
| 2-thienyl | 2-cyclopropylthiophene, c1csc(C2CC2)c1 | [CH]1CC1c1cccs1 + [H] | 108.4 |
| 4-pyridyl | (4-pyridyl)cyclopropane, c1cc(C2CC2)ccn1 | [CH]1CC1c1ccncc1 + [H] | 108.5 |
| dimethylphosphino | dimethylphosphinocyclopropane, CP(C)C1CC1 | CP(C)C1[CH]C1 + [H] | 108.5 |
| fluoro | fluorocyclopropane, FC1CC1 | FC1[CH]C1 + [H] | 108.6 |
| isopropenyl | isopropenylcyclopropane, C=C(C)C1CC1 | C=C(C)C1[CH]C1 + [H] | 108.6 |
| ethyl | ethylcyclopropane, CCC1CC1 | CCC1[CH]C1 + [H] | 108.7 |
| benzyl | benzylcyclopropane, c1ccc(CC2CC2)cc1 | [CH]1CC1Cc1ccccc1 + [H] | 108.7 |
| methoxymethyl | methoxymethylcyclopropane, COCC1CC1 | COCC1[CH]C1 + [H] | 108.8 |
| hydroxymethyl | hydroxymethylcyclopropane, OCC1CC1 | OCC1[CH]C1 + [H] | 108.8 |

| substituent | molecule | product | bond dissociation enthalpy (kcal/mol) |
| --- | --- | --- | --- |
| cyclopropyl | N#Cc1ccc(C2CC2)o1 | N#Cc1[c]cc(C2CC2)o1 + [H] | 119.9 |
| dimethylamino | CN(C)c1ccc(C#N)o1 | CN(C)c1c[c]c(C#N)o1 + [H] | 120.3 |
| isopropyl | CC(C)c1ccc(C#N)o1 | CC(C)c1c[c]c(C#N)o1 + [H] | 120.7 |
| acetamido | CC(=O)Nc1ccc(C#N)o1 | CC(=O)Nc1c[c]c(C#N)o1 + [H] | 120.8 |
| methyl | Cc1ccc(C#N)o1 | Cc1c[c]c(C#N)o1 + [H] | 120.8 |
| phenyl | N#Cc1ccc(-c2ccccc2)o1 | N#Cc1[c]cc(-c2ccccc2)o1 + [H] | 121.0 |
| hydroxymethyl | N#Cc1ccc(CO)o1 | N#Cc1[c]cc(CO)o1 + [H] | 121.0 |
| ethynyl | C#Cc1ccc(C#N)o1 | C#Cc1c[c]c(C#N)o1 + [H] | 121.2 |
| formyl | N#Cc1ccc(C=O)o1 | N#Cc1[c]cc(C=O)o1 + [H] | 121.3 |
| methoxycarbonyl | COC(=O)c1ccc(C#N)o1 | COC(=O)c1c[c]c(C#N)o1 + [H] | 121.3 |
| methylsulfonyl | CS(=O)(=O)c1ccc(C#N)o1 | CS(=O)(=O)c1c[c]c(C#N)o1 + [H] | 121.4 |
| trifluoromethyl | N#Cc1ccc(C(F)(F)F)o1 | N#Cc1[c]cc(C(F)(F)F)o1 + [H] | 121.7 |

**Hydration of the carbonyl group with O**

| substituent | molecule | product | reaction enthalpy (kcal/mol) |
| --- | --- | --- | --- |
| phosphono | CSCC(=O)CP(=O)(O)O | CSCC(O)(O)CP(=O)(O)O | -11.3 |
| methoxycarbonyl | COC(=O)CC(=O)CSC | COC(=O)CC(O)(O)CSC | -10.2 |
| carboxy | CSCC(=O)CC(=O)O | CSCC(O)(O)CC(=O)O | -10.0 |
| mercapto | CSCC(=O)CS | CSCC(O)(O)CS | -9.6 |
| cyano | CSCC(=O)CC#N | CSCC(O)(O)CC#N | -8.8 |
| fluoro | CSCC(=O)CF | CSCC(O)(O)CF | -8.7 |
| dimethoxyphosphoryl | COP(=O)(CC(=O)CSC)OC | COP(=O)(CC(O)(O)CSC)OC | -8.3 |
| phenyl | CSCC(=O)Cc1ccccc1 | CSCC(O)(O)Cc1ccccc1 | -8.2 |
| H | CSCC(C)=O | CSCC(C)(O)O | -7.2 |
| methyl | CCC(=O)CSC | CCC(O)(O)CSC | -6.6 |
| benzyl | CSCC(=O)CCc1ccccc1 | CSCC(O)(O)CCc1ccccc1 | -5.7 |
| hydroxymethyl | CSCC(=O)CCO | CSCC(O)(O)CCO | -4.4 |